Conformers (computed, gas phase, atoms numbered as in the SMILES, hydrogens last, ±0.4 kJ/mol)

O=C(N[C@@H]1C[C@H]2CCCC[C@@H]21)n1cncc1B(O)O:

| conformer | shape | ΔE (kJ/mol) |
| --- | --- | --- |
| 1 | O1-C2-N3-C4 -1°; C2-N3-C4-C5 173°; O1-C2-N12-C13 -159°; C15-C16-B17-O18 171°; C16-B17-O18-H36 -1°; C5 on C6 equatorial; C4 on C11 equatorial; hydrogen bond O18-H···O1 1.75 Å | 0.00 |
| 2 | O1-C2-N3-C4 -3°; C2-N3-C4-C5 175°; O1-C2-N12-C13 -134°; C15-C16-B17-O18 -142°; C16-B17-O18-H36 -176°; C5 on C6 equatorial; C4 on C11 equatorial | 39.61 |
| 3 | O1-C2-N3-C4 3°; C2-N3-C4-C5 -75°; O1-C2-N12-C13 136°; C15-C16-B17-O18 140°; C16-B17-O18-H36 177°; C5 on C6 equatorial; C4 on C11 equatorial | 41.03 |

CON1CCCCC1:

| conformer | shape | ΔE (kJ/mol) |
| --- | --- | --- |
| 1 | C1-O2-N3-C4 121°; O2 on N3 equatorial | 0.00 |
| 2 | C1-O2-N3-C4 121°; O2 on N3 axial | 6.71 |
| 3 | C1-O2-N3-C4 65°; O2 on N3 equatorial | 22.55 |
| 4 | C1-O2-N3-C4 -139° | 31.25 |

CN(CBr)C(=O)Cc1ccco1:

| conformer | shape | ΔE (kJ/mol) |
| --- | --- | --- |
| 1 | C1-N2-C3-Br4 -78°; C1-N2-C5-O6 -9°; N2-C5-C7-C8 82°; C5-C7-C8-C9 92° | 0.00 |
| 2 | C1-N2-C3-Br4 -78°; C1-N2-C5-O6 -9°; N2-C5-C7-C8 75°; C5-C7-C8-C9 65° | 0.39 |
| 3 | C1-N2-C3-Br4 -72°; C1-N2-C5-O6 168°; N2-C5-C7-C8 71°; C5-C7-C8-C9 35° | 0.77 |
| 4 | C1-N2-C3-Br4 69°; C1-N2-C5-O6 5°; N2-C5-C7-C8 78°; C5-C7-C8-C9 61° | 1.49 |
| 5 | C1-N2-C3-Br4 71°; C1-N2-C5-O6 -169°; N2-C5-C7-C8 75°; C5-C7-C8-C9 62° | 4.74 |

CC(C)(C)c1nc(F)cc(OC(F)(F)F)n1:

| conformer | shape | ΔE (kJ/mol) |
| --- | --- | --- |
| 1 | C1-C2-C5-N6 -6°; C9-C10-O11-C12 180°; C10-O11-C12-F13 -180° | 0.00 |
| 2 | C1-C2-C5-N6 99°; C9-C10-O11-C12 1°; C10-O11-C12-F13 179° | 8.20 |